Proton affinity by substituent, computed (gas phase, 298.15 K, ±2 kJ/mol)

{"substituent": "phenyl", "molecule": "CN1CCC(c2ccccc2)CC1=O", "product": "CN1CCC(c2ccccc2)CC1=[OH+]", "proton_affinity_kj_per_mol": 934}
{"substituent": "acetamido", "molecule": "CC(=O)NC1CCN(C)C(=O)C1", "product": "CC(=O)NC1CCN(C)C(=[OH+])C1", "proton_affinity_kj_per_mol": 942}
{"substituent": "dimethylamino", "molecule": "CN1CCC(N(C)C)CC1=O", "product": "CN1CCC(N(C)C)CC1=[OH+]", "proton_affinity_kj_per_mol": 933}
{"substituent": "methylsulfonyl", "molecule": "CN1CCC(S(C)(=O)=O)CC1=O", "product": "CN1CCC(S(C)(=O)=O)CC1=[OH+]", "proton_affinity_kj_per_mol": 918}
{"substituent": "cyano", "molecule": "CN1CCC(C#N)CC1=O", "product": "CN1CCC(C#N)CC1=[OH+]", "proton_affinity_kj_per_mol": 897}
{"substituent": "methylthio", "molecule": "CSC1CCN(C)C(=O)C1", "product": "CSC1CCN(C)C(=[OH+])C1", "proton_affinity_kj_per_mol": 929}
{"substituent": "bromo", "molecule": "CN1CCC(Br)CC1=O", "product": "CN1CCC(Br)CC1=[OH+]", "proton_affinity_kj_per_mol": 903}
{"substituent": "formyl", "molecule": "CN1CCC(C=O)CC1=O", "product": "CN1CCC(C=O)CC1=[OH+]", "proton_affinity_kj_per_mol": 925}
{"substituent": "acetyl", "molecule": "CC(=O)C1CCN(C)C(=O)C1", "product": "CC(=O)C1CCN(C)C(=[OH+])C1", "proton_affinity_kj_per_mol": 937}
{"substituent": "vinyl", "molecule": "C=CC1CCN(C)C(=O)C1", "product": "C=CC1CCN(C)C(=[OH+])C1", "proton_affinity_kj_per_mol": 930}
{"substituent": "methyl", "molecule": "CC1CCN(C)C(=O)C1", "product": "CC1CCN(C)C(=[OH+])C1", "proton_affinity_kj_per_mol": 932}
{"substituent": "fluoro", "molecule": "CN1CCC(F)CC1=O", "product": "CN1CCC(F)CC1=[OH+]", "proton_affinity_kj_per_mol": 913}
{"substituent": "isopropyl", "molecule": "CC(C)C1CCN(C)C(=O)C1", "product": "CC(C)C1CCN(C)C(=[OH+])C1", "proton_affinity_kj_per_mol": 937}
{"substituent": "tert-butyl", "molecule": "CN1CCC(C(C)(C)C)CC1=O", "product": "CN1CCC(C(C)(C)C)CC1=[OH+]", "proton_affinity_kj_per_mol": 939}
{"substituent": "aminomethyl", "molecule": "CN1CCC(CN)CC1=O", "product": "CN1CCC(CN)CC1=[OH+]", "proton_affinity_kj_per_mol": 943}
{"substituent": "ethynyl", "molecule": "C#CC1CCN(C)C(=O)C1", "product": "C#CC1CCN(C)C(=[OH+])C1", "proton_affinity_kj_per_mol": 919}
{"substituent": "trifluoromethyl", "molecule": "CN1CCC(C(F)(F)F)CC1=O", "product": "CN1CCC(C(F)(F)F)CC1=[OH+]", "proton_affinity_kj_per_mol": 903}
{"substituent": "benzyl", "molecule": "CN1CCC(Cc2ccccc2)CC1=O", "product": "CN1CCC(Cc2ccccc2)CC1=[OH+]", "proton_affinity_kj_per_mol": 938}
{"substituent": "acetoxy", "molecule": "CC(=O)OC1CCN(C)C(=O)C1", "product": "CC(=O)OC1CCN(C)C(=[OH+])C1", "proton_affinity_kj_per_mol": 925}
{"substituent": "carbamoyl", "molecule": "CN1CCC(C(N)=O)CC1=O", "product": "CN1CCC(C(N)=O)CC1=[OH+]", "proton_affinity_kj_per_mol": 943}
{"substituent": "methoxycarbonyl", "molecule": "COC(=O)C1CCN(C)C(=O)C1", "product": "COC(=O)C1CCN(C)C(=[OH+])C1", "proton_affinity_kj_per_mol": 937}
{"substituent": "amino", "molecule": "CN1CCC(N)CC1=O", "product": "CN1CCC(N)CC1=[OH+]", "proton_affinity_kj_per_mol": 937}
{"substituent": "mercapto", "molecule": "CN1CCC(S)CC1=O", "product": "CN1CCC(S)CC1=[OH+]", "proton_affinity_kj_per_mol": 914}
{"substituent": "chloro", "molecule": "CN1CCC(Cl)CC1=O", "product": "CN1CCC(Cl)CC1=[OH+]", "proton_affinity_kj_per_mol": 912}
{"substituent": "methoxy", "molecule": "COC1CCN(C)C(=O)C1", "product": "COC1CCN(C)C(=[OH+])C1", "proton_affinity_kj_per_mol": 934}
{"substituent": "ethyl", "molecule": "CCC1CCN(C)C(=O)C1", "product": "CCC1CCN(C)C(=[OH+])C1", "proton_affinity_kj_per_mol": 935}
{"substituent": "cyclopropyl", "molecule": "CN1CCC(C2CC2)CC1=O", "product": "CN1CCC(C2CC2)CC1=[OH+]", "proton_affinity_kj_per_mol": 936}
{"substituent": "carboxy", "molecule": "CN1CCC(C(=O)O)CC1=O", "product": "CN1CCC(C(=O)O)CC1=[OH+]", "proton_affinity_kj_per_mol": 928}
{"substituent": "nitro", "molecule": "CN1CCC([N+](=O)[O-])CC1=O", "product": "CN1CCC([N+](=O)[O-])CC1=[OH+]", "proton_affinity_kj_per_mol": 898}
{"substituent": "hydroxymethyl", "molecule": "CN1CCC(CO)CC1=O", "product": "CN1CCC(CO)CC1=[OH+]", "proton_affinity_kj_per_mol": 944}
{"substituent": "H", "molecule": "CN1CCCCC1=O", "product": "CN1CCCCC1=[OH+]", "proton_affinity_kj_per_mol": 929}